# Electron affinities of radicals (calculated, gas phase, 298.15 K, ±1.9 kJ/mol)

radical	anion	electron affinity (kJ/mol)
[NH]CN=CC=CBr	[NH-]CN=CC=CBr	122
CN([CH]C=O)C=CCO	CN(C=CCO)[CH-]C=O	164
C=CCC(C=C)=N[O]	C=CCC(C=C)=N[O-]	191
CN(C=CC[O])CC=O	CN(C=CC[O-])CC=O	205
N#CC([NH])CCl	N#CC([NH-])CCl	208
CSC1CCCC([O])O1	CSC1CCCC([O-])O1	253
N#CC1=N[N]C=C1	N#Cc1cc[n-]n1	371